# Calculated conformers (gas phase, atoms numbered as in the SMILES, hydrogens last, from a machine-learned potential, ±0.1 kcal/mol)

## Cc1ccc2ccc(C3CC3)nc2c1

conformer	shape	ΔE (kcal/mol)
1	C7-C8-C9-C10 -142°	0.00
2	C7-C8-C9-C10 35°	1.51

## C=C(C)C(=N)Cc1ccc(C#N)cc1

conformer	shape	ΔE (kcal/mol)
1	C1-C2-C4-N5 179°; C2-C4-C6-C7 -179°; C4-C6-C7-C8 87°	0.00
2	C1-C2-C4-N5 179°; C2-C4-C6-C7 76°; C4-C6-C7-C8 50°	0.49
3	C1-C2-C4-N5 41°; C2-C4-C6-C7 63°; C4-C6-C7-C8 52°	2.03

## O=C(O[C@@H]1CNOC1)c1ncc(NC(=O)[C@H](C(F)F)[N+](=O)[O-])cn1

conformer	shape	ΔE (kcal/mol)
1	O1-C2-O3-C4 -2°; C2-O3-C4-C5 -177°; O1-C2-C9-N10 164°; C11-C12-N13-C14 7°; C12-N13-C14-O15 -3°; hydrogen bond N13-H···O21 2.01 Å	0.00
2	O1-C2-O3-C4 1°; C2-O3-C4-C5 -177°; O1-C2-C9-N10 19°; C11-C12-N13-C14 -173°; C12-N13-C14-O15 -3°; hydrogen bond N13-H···O21 2.02 Å	0.74
3	O1-C2-O3-C4 -1°; C2-O3-C4-C5 -81°; O1-C2-C9-N10 -19°; C11-C12-N13-C14 -176°; C12-N13-C14-O15 -2°; hydrogen bond N13-H···O22 2.02 Å	1.01
4	O1-C2-O3-C4 -3°; C2-O3-C4-C5 53°; O1-C2-C9-N10 166°; C11-C12-N13-C14 -4°; C12-N13-C14-O15 0°; hydrogen bond N6-H···O1 2.21 Å; hydrogen bond N13-H···O21 1.92 Å	1.50
5	O1-C2-O3-C4 -1°; C2-O3-C4-C5 -173°; O1-C2-C9-N10 17°; C11-C12-N13-C14 173°; C12-N13-C14-O15 3°; hydrogen bond N13-H···O22 2.30 Å	2.26

## CC(C)(C)[C@@H]1COC(=O)[C@@H]1[SiH3]

conformer	shape	ΔE (kcal/mol)
1	C1-C2-C5-C6 54°	0.00
2	C1-C2-C5-C6 -179°	0.59